Bond strengths of CC#CCC(O)O, computed (gas phase, 298.15 K, from a machine-learned potential, ±0.4 kcal/mol):

{"bond": "C-C", "radicals_formed": "methyl radical ([CH3]) + [C]#CCC(O)O", "bond_dissociation_enthalpy_kcal_per_mol": 125.5}
{"bond": "C-C", "radicals_formed": "[C]#CC + [CH2]C(O)O", "bond_dissociation_enthalpy_kcal_per_mol": 126.0}
{"bond": "C-C", "radicals_formed": "[CH2]C#CC + O[CH]O", "bond_dissociation_enthalpy_kcal_per_mol": 80.3}
{"bond": "C-O", "radicals_formed": "CC#CC[CH]O + hydroxyl radical ([OH])", "bond_dissociation_enthalpy_kcal_per_mol": 99.9}
{"bond": "C-H", "radicals_formed": "[CH2]C#CCC(O)O + hydrogen atom ([H])", "bond_dissociation_enthalpy_kcal_per_mol": 91.2}
{"bond": "C-H", "radicals_formed": "CC#C[CH]C(O)O + hydrogen atom ([H])", "bond_dissociation_enthalpy_kcal_per_mol": 91.1}
{"bond": "C-H", "radicals_formed": "CC#CC[C](O)O + hydrogen atom ([H])", "bond_dissociation_enthalpy_kcal_per_mol": 95.5}
{"bond": "O-H", "radicals_formed": "CC#CCC([O])O + hydrogen atom ([H])", "bond_dissociation_enthalpy_kcal_per_mol": 107.1}